Calculated tautomers (gas phase, 298.15 K, ±0.4 kcal/mol)

tautomer A: tautomer B, ΔH (A to B) (kcal/mol), ΔG (A to B) (kcal/mol), B at equilibrium (%)
- C=C(C)CC(O)=NCN: C=C(C)CC(=O)NCN, -13.5, -14.0, >99
- C=C(C)C=C(O)NCN: C=C(C)CC(=O)NCN, -21.1, -21.6, >99